Vibrations, calculated (isolated molecules, harmonic)

COCC[C@H](C)OC(=O)CCCl, C8H15ClO3:

Harmonic vibrations (cm^-1): 26, 39, 58, 75, 95, 112, 123, 161, 213, 231, 244, 249, 305, 318, 361, 426, 464, 488, 574, 593, 658, 701, 806, 854, 888, 908, 958, 971, 996, 1025, 1058, 1068, 1136, 1147, 1166, 1172, 1179, 1191, 1233, 1238, 1265, 1288, 1298, 1340, 1350, 1374, 1402, 1416, 1417, 1431, 1464, 1470, 1482, 1489, 1497, 1500, 1510, 1514, 1530, 1799, 2986, 2996, 3027, 3043, 3047, 3048, 3054, 3094, 3105, 3110, 3128, 3135, 3141, 3142, 3171
Zero-point energy: 6.235 eV
Entropy at 298.15 K (vibrations below 60 cm^-1 counted as 60): 502.7 J/(mol K)
Rotational constants (GHz): 0.809, 0.658, 0.429

C#CC[C@H](F)OC(C)=O, C6H7FO2:

Harmonic vibrations (cm^-1): 47, 56, 90, 118, 147, 203, 296, 332, 392, 445, 515, 555, 615, 650, 665, 670, 847, 955, 979, 1021, 1072, 1079, 1092, 1153, 1252, 1259, 1323, 1403, 1415, 1425, 1475, 1480, 1487, 1831, 2185, 3068, 3068, 3116, 3137, 3144, 3186, 3464
Zero-point energy: 3.268 eV
Entropy at 298.15 K (vibrations below 60 cm^-1 counted as 60): 412.0 J/(mol K)
Rotational constants (GHz): 2.231, 1.133, 0.870

O[C@H](/C=C\Br)c1ccccc1, C9H9BrO:

Harmonic vibrations (cm^-1): 20, 41, 105, 130, 205, 230, 296, 338, 401, 410, 447, 530, 560, 625, 640, 678, 708, 722, 780, 857, 864, 935, 942, 993, 1008, 1017, 1031, 1048, 1075, 1105, 1172, 1187, 1196, 1220, 1274, 1310, 1320, 1347, 1380, 1411, 1489, 1530, 1634, 1651, 1677, 3045, 3166, 3176, 3182, 3191, 3199, 3208, 3235, 3832
Zero-point energy: 4.264 eV
Entropy at 298.15 K (vibrations below 60 cm^-1 counted as 60): 429.6 J/(mol K)
Rotational constants (GHz): 1.406, 0.435, 0.364

O=C(O)Cc1ccnc(C2CC2)n1, C9H10N2O2:

Harmonic vibrations (cm^-1): 42, 66, 78, 106, 149, 183, 244, 324, 351, 381, 421, 451, 533, 595, 616, 640, 716, 760, 796, 806, 840, 842, 854, 895, 912, 924, 962, 988, 1011, 1018, 1058, 1088, 1097, 1131, 1136, 1180, 1212, 1220, 1225, 1245, 1268, 1280, 1357, 1399, 1455, 1463, 1468, 1481, 1495, 1522, 1617, 1627, 1838, 3042, 3145, 3153, 3155, 3180, 3215, 3219, 3242, 3255, 3390
Zero-point energy: 4.982 eV
Entropy at 298.15 K (vibrations below 60 cm^-1 counted as 60): 441.5 J/(mol K)
Rotational constants (GHz): 1.155, 0.636, 0.434

Nc1ccc(OC(F)(F)F)s1, C5H4F3NOS:

Harmonic vibrations (cm^-1): 24, 71, 82, 159, 189, 257, 336, 349, 372, 472, 495, 537, 552, 595, 633, 685, 697, 708, 743, 772, 797, 868, 909, 1038, 1107, 1209, 1226, 1249, 1261, 1290, 1306, 1400, 1560, 1616, 1659, 3216, 3238, 3544, 3641
Zero-point energy: 2.533 eV
Entropy at 298.15 K (vibrations below 60 cm^-1 counted as 60): 418.8 J/(mol K)
Rotational constants (GHz): 2.522, 0.559, 0.510

CO/C=C(/O)C[SiH3], C4H10O2Si:

Harmonic vibrations (cm^-1): 22, 62, 118, 148, 178, 190, 282, 346, 403, 474, 505, 531, 568, 607, 777, 789, 856, 900, 943, 964, 970, 1025, 1128, 1165, 1184, 1210, 1226, 1256, 1296, 1413, 1452, 1485, 1500, 1513, 1744, 2246, 2248, 2265, 3010, 3061, 3075, 3121, 3126, 3147, 3826
Zero-point energy: 3.617 eV
Entropy at 298.15 K (vibrations below 60 cm^-1 counted as 60): 403.2 J/(mol K)
Rotational constants (GHz): 2.680, 1.407, 1.041